## Computed tautomeric equilibria (isolated molecules, 298.15 K, ±0.03 eV)

| tautomer A | tautomer B | ΔH (A to B) (eV) | ΔG (A to B) (eV) | B at equilibrium (%) |
| --- | --- | --- | --- | --- |
| C=CCOC(=O)c1cccc(C(C)=O)c1 | C=CCOC(=O)c1cccc(C(=C)O)c1 | 0.532 | 0.536 | <1 |
| C=CCOC(=O)c1cccc(O)c1 | C=CCOC(=O)C1=CC=CC(=O)C1 | 0.791 | 0.754 | <1 |
| C=CCOC(=O)c1cccc(OC(C)=O)c1 | C=CCOC(=O)c1cccc(OC(=C)O)c1 | 1.109 | 1.140 | <1 |
| C=CCOC(=O)c1cccc(S)c1 | C=CCOC(=O)C1=CC=CC(=S)C1 | 1.069 | 1.055 | <1 |
| C=Cc1cccc(C(=O)OCC(=O)OC)c1 | C=Cc1cccc(C(=O)OC=C(O)OC)c1 | 1.185 | 1.162 | <1 |
| C=Cc1cccc(C(=O)OCC(C)=O)c1 | C=Cc1cccc(C(=O)OC=C(C)O)c1 | 0.379 | 0.381 | <1 |
| C=Cc1cccc(C(=O)OCC(C)=O)c1 | C=Cc1cccc(C(=O)OCC(=C)O)c1 | 0.403 | 0.447 | <1 |